## Electron affinities of radicals, calculated (gas phase, 298.15 K, from a machine-learned potential, ±0.5 kcal/mol)

radical: anion; electron affinity (kcal/mol)
C1=c2ccnnc2=C[N]1: c1cc2c[n-]cc2nn1; 61.6
COC(=O)[CH]CCCl: COC(=O)[CH-]CCCl; 45.8
[CH2]C(=O)Nc1csc(C2CC2)n1: [CH2-]C(=O)Nc1csc(C2CC2)n1; 43.4
CC(=O)[N]c1csc(C2CC2)n1: CC(=O)[N-]c1csc(C2CC2)n1; 61.9